# Isomers, computed (isolated molecules, 298.15 K)

## C13H20BFN2O5Si (±1.4 kJ/mol)

isomer: enthalpy above the lowest of these (kJ/mol)
COB(O)c1cc(OC)c(F)c([Si](C)(C)[C@H](/C=N\O)C(N)=O)c1: 0.0
COB(O)c1cc(OC)c(F)c([Si](C)(C)[C@H](/C=N/O)C(N)=O)c1: 1.9

## C14H18O (±3 kJ/mol)

CC(C)c1cccc(C(=O)CC2CC2)c1: 91.6
c1ccc2c(c1)CC[C@H]1CCCC[C@@H]1O2: 0.0
COc1ccc(/C=C(\C)C2CCC2)cc1: 179.6

## C5H13BN2O4 (±2 kJ/mol)

N[C@H](CCO)C(=O)NCB(O)O: 0.0
C[C@]1(NOB(O)O)NCCCO1: 105.3
CO[C@@]1(O)CN[C@@H](B(O)O)NC1: 109.7

## C11H9NO2 (±1 kJ/mol)

N#Cc1ccc(/C=C/CC(=O)O)cc1: 0.0
N#Cc1ccc(/C=C\CC(=O)O)cc1: 6.4

## C4H8F2N2O (±1.7 kJ/mol)

NCC[C@H](N=O)C(F)F: 13.0
NC[C@H](CC(F)F)N=O: 0.0

## C10H12OS (±2 kJ/mol)

O[C@H]1CCC=C[C@@H]1c1cccs1: 0.0
CS[C@H](O)/C=C/c1ccccc1: 8.2

## C6H11NO (±0.8 kJ/mol)

C=CC/N=C\COC: 12.1
C=CC/N=C/COC: 0.0

## C8H10N2O4S (±3 kJ/mol)

COc1cccc(S(N)(=O)=O)c1/C=N/O: 253.0
NC(=O)c1ccc(CO)c(S(N)(=O)=O)c1: 0.0